Computed acidities of NCC1COC(O)C1 (gas phase, 298.15 K, ±0.5 kcal/mol):

ion formed: atom; deprotonation enthalpy (kcal/mol)
NCC1COC([O-])C1: O; 364.3
[NH-]CC1COC(O)C1: N; 390.0